Calculated conformers (gas phase, atoms numbered as in the SMILES, hydrogens last, ±0.4 kJ/mol)

**Cc1ccc2cnoc2c1C[C@@H](O)C=O**

conformer: shape | relative energy (kJ/mol)
1: C9-C10-C11-C12 -86°; C10-C11-C12-O13 -61°; C11-C12-O13-H25 123°; C11-C12-C14-O15 -123°; hydrogen bond O13-H···O15 2.01 Å | 0.0
2: C9-C10-C11-C12 79°; C10-C11-C12-O13 64°; C11-C12-O13-H25 126°; C11-C12-C14-O15 -123°; hydrogen bond O13-H···O15 2.04 Å | 3.4
3: C9-C10-C11-C12 94°; C10-C11-C12-O13 167°; C11-C12-O13-H25 126°; C11-C12-C14-O15 -124°; hydrogen bond O13-H···O15 2.02 Å | 5.2
4: C9-C10-C11-C12 -73°; C10-C11-C12-O13 176°; C11-C12-O13-H25 125°; C11-C12-C14-O15 -122°; hydrogen bond O13-H···O15 2.04 Å | 5.9

**O=C(Cc1ccncc1)OCCl**

1: O1-C2-C3-C4 92°; C2-C3-C4-C5 105°; O1-C2-O10-C11 -5°; C2-O10-C11-Cl12 -84° | 0.0
2: O1-C2-C3-C4 96°; C2-C3-C4-C5 82°; O1-C2-O10-C11 -6°; C2-O10-C11-Cl12 -86° | 0.1
3: O1-C2-C3-C4 111°; C2-C3-C4-C5 100°; O1-C2-O10-C11 2°; C2-O10-C11-Cl12 87° | 0.3
4: O1-C2-C3-C4 96°; C2-C3-C4-C5 -85°; O1-C2-O10-C11 -2°; C2-O10-C11-Cl12 177° | 6.5

**Cc1ccc2cccc(C(=O)O)c2c1**

1: C8-C9-C10-O11 178°; C9-C10-O12-H23 180° | 0.0
2: C8-C9-C10-O11 23°; C9-C10-O12-H23 178° | 6.2
3: C8-C9-C10-O11 42°; C9-C10-O12-H23 2° | 21.8

**O=C(Oc1ccnnn1)c1nnsc1Br**

1: O1-C2-O3-C4 138°; C2-O3-C4-C5 157°; O1-C2-C10-N11 154° | 0.0
2: O1-C2-O3-C4 10°; C2-O3-C4-C5 -116°; O1-C2-C10-N11 175° | 1.7
3: O1-C2-O3-C4 0°; C2-O3-C4-C5 40°; O1-C2-C10-N11 -11° | 3.8

17
O=C(Oc1ccnnn1)c1nnsc1Br conformer 1, 0.0 kJ/mol
O -1.03 -1.07 -2.65
C -0.78 -0.47 -1.65
O -1.28 -0.92 -0.44
C -0.47 -0.91 0.65
C -1.04 -0.89 1.91
C -0.11 -0.93 2.93
N 1.21 -0.98 2.70
N 1.66 -1.01 1.47
N 0.83 -0.99 0.44
C -0.07 0.82 -1.59
N -0.28 1.67 -0.54
N 0.38 2.77 -0.62
S 1.31 2.83 -2.02
C 0.79 1.31 -2.54
Br 1.39 0.52 -4.09
H -2.10 -0.83 2.07
H -0.40 -0.92 3.97

17
O=C(Oc1ccnnn1)c1nnsc1Br conformer 2, 1.7 kJ/mol
O -1.44 -0.43 -0.77
C -0.74 0.49 -0.43
O 0.45 0.34 0.21
C 0.94 -0.94 0.29
C 1.08 -1.54 1.52
C 1.65 -2.80 1.47
N 2.03 -3.36 0.31
N 1.86 -2.71 -0.82
N 1.32 -1.49 -0.84
C -1.06 1.91 -0.62
N -0.25 2.89 -0.12
N -0.65 4.08 -0.35
S -2.09 4.09 -1.23
C -2.16 2.41 -1.29
Br -3.54 1.50 -2.13
H 0.77 -1.07 2.44
H 1.82 -3.39 2.35

17
O=C(Oc1ccnnn1)c1nnsc1Br conformer 3, 3.8 kJ/mol
O 1.78 0.39 0.04
C 0.93 -0.20 -0.54
O -0.37 -0.30 -0.13
C -0.77 0.31 1.03
C -0.35 1.56 1.44
C -0.96 1.99 2.60
N -1.86 1.26 3.26
N -2.21 0.08 2.80
N -1.67 -0.41 1.69
C 1.12 -0.94 -1.81
N 2.30 -0.74 -2.47
N 2.43 -1.41 -3.55
S 1.07 -2.37 -3.85
C 0.29 -1.84 -2.45
Br -1.39 -2.49 -2.00
H 0.38 2.14 0.91
H -0.72 2.95 3.04